Reaction enthalpies from bond strengths, computed (isolated molecules, 298.15 K, bond dissociation enthalpies in kJ/mol, from a machine-learned potential, ±2 kJ/mol)

CC#CCC(=N)CCl + Cl (hydrogen chloride) → CC#CCCl + N=CCCl
Broken: C-C in CC#CCC(=N)CCl 333.3, Cl-H in Cl (hydrogen chloride) 431.1
Formed: C-Cl in CC#CCCl 293.3, C-H in N=CCCl 411.2
ΔH = 764.4 - 704.5 = 59.9 kJ/mol